Calculated conformers (gas phase, atoms numbered as in the SMILES, hydrogens last, from a machine-learned potential, ±0.1 kcal/mol)

**CC(=O)O/C(Cc1ccc(F)cc1)=N/O**

conformer,shape,energy above the lowest (kcal/mol)
1,C1-C2-O4-C5 172°; C2-O4-C5-C6 -65°; O4-C5-C6-C7 -24°; C5-C6-C7-C8 -73°; C5-N14-O15-H25 -179°,0.00
2,C1-C2-O4-C5 171°; C2-O4-C5-C6 -64°; O4-C5-C6-C7 -21°; C5-C6-C7-C8 109°; C5-N14-O15-H25 -179°,0.01
3,C1-C2-O4-C5 -178°; C2-O4-C5-C6 74°; O4-C5-C6-C7 69°; C5-C6-C7-C8 -113°; C5-N14-O15-H25 -177°,0.77
4,C1-C2-O4-C5 178°; C2-O4-C5-C6 -72°; O4-C5-C6-C7 -65°; C5-C6-C7-C8 -72°; C5-N14-O15-H25 177°,0.80

**CC(=O)O/C(Cc1ccc(N)cc1)=N/O**

conformer,shape,energy above the lowest (kcal/mol)
1,C1-C2-O4-C5 169°; C2-O4-C5-C6 -64°; O4-C5-C6-C7 -24°; C5-C6-C7-C8 -73°; C9-C10-N11-H23 -27°,0.00
2,C1-C2-O4-C5 177°; C2-O4-C5-C6 -71°; O4-C5-C6-C7 -62°; C5-C6-C7-C8 -64°; C9-C10-N11-H23 -156°,0.99
3,C1-C2-O4-C5 177°; C2-O4-C5-C6 -73°; O4-C5-C6-C7 -65°; C5-C6-C7-C8 117°; C9-C10-N11-H23 27°,1.01